Isomers of C7H13FO2S, calculated (isolated molecules, 298.15 K, ±0.5 kcal/mol):

isomer	enthalpy above the lowest of these (kcal/mol)
CSCC(=O)O[C@H](C)CCF	0.0
CSCC[C@H](CF)OC(C)=O	0.8
CS(=O)(=O)[C@H]1CCCC[C@@H]1F	2.7
CS(=O)(=O)[C@H](F)CC1CCC1	32.9